Distorted molecules: computed positions (nm) and forces (kJ/mol/nm, ±9); atoms in the order of the SMILES, hydrogens last

## C=C[C@@H](C=O)S/C=C/[Si](C)(C)C

Energy above the relaxed shape: 576.4 kJ/mol

atom  x (nm)   y (nm)   z (nm)   Fx (kJ/mol/nm)  Fy (kJ/mol/nm)  Fz (kJ/mol/nm)
C1    0.3846   -0.1716  -0.3143  3817            1691            -2756
C2    0.3684   -0.1474  -0.1859  -1943           -1186           -1579
C3    0.2196   -0.1343  -0.1631  1736            1348            4873
C4    0.1685   -0.2346  -0.0653  17530           9058            2850
O5    0.0883   -0.3018  -0.0743  -15719          -11781          -1483
S6    0.2108   0.0092   -0.0516  1840            1697            -45
C7    0.0463   0.0344   -0.0189  -1057           -1043           413
C8    0.0004   0.1145   0.0793   -2144           -759            -841
Si9   -0.1826  0.1175   0.1389   2186            -1782           -7346
C10   -0.2075  0.0590   0.2918   6832            -2687           5811
C11   -0.2767  -0.0011  0.0123   808             3005            2899
C12   -0.2544  0.2743   0.1168   2118            4557            -3506
H13   0.3265   -0.1332  -0.3947  -1707           -477            -38
H14   0.4854   -0.1682  -0.3633  -324            -859            1065
H15   0.4531   -0.1615  -0.1216  -456            120             903
H16   0.1562   -0.1193  -0.2406  -1239           182             -2761
H17   0.2600   -0.2523  0.0233   -1784           727             -1259
H18   -0.0094  -0.0425  -0.0738  -631            517             432
H19   0.0682   0.1829   0.1186   1319            978             892
H20   -0.1748  -0.0472  0.3107   -392            936             -476
H21   -0.1568  0.1144   0.3782   -550            -410            -1199
H22   -0.3005  0.0657   0.3089   -6911           255             1477
H23   -0.2411  -0.0934  0.0064   1898            -4251           750
H24   -0.2550  0.0226   -0.0853  -680            1603            -2295
H25   -0.3742  -0.0149  0.0497   -1566           370             -392
H26   -0.3528  0.2910   0.1295   -3358           153             1464
H27   -0.2541  0.3285   0.0108   509             -1913           1169
H28   -0.1963  0.3561   0.1592   -130            -52             980

## C=CC=C=CCc1ccc([N+](=O)[O-])cc1

Energy above the relaxed shape: 43.7 kJ/mol

atom  x (nm)   y (nm)   z (nm)   Fx (kJ/mol/nm)  Fy (kJ/mol/nm)  Fz (kJ/mol/nm)
C1    -0.1246  -0.3719  -0.0137  1074            -1828           -247
C2    -0.1698  -0.2497  -0.0187  -417            1988            -988
C3    -0.1399  -0.1589  -0.1321  371             -404            389
C4    -0.1816  -0.0345  -0.1368  827             -2004           -95
C5    -0.2155  0.0879   -0.1446  -1431           2954            -53
C6    -0.1400  0.2066   -0.0816  653             -231            -1128
C7    -0.0154  0.1641   -0.0110  -4              -179            -346
C8    0.1049   0.1499   -0.0836  -582            479             -1071
C9    0.2178   0.1013   -0.0248  1391            -617            93
C10   0.2117   0.0650   0.1099   796             -230            -844
N11   0.3346   0.0112   0.1723   388             456             1184
O12   0.3283   -0.0125  0.2937   -51             -83             -869
O13   0.4384   0.0022   0.1069   -859            -47             -39
C14   0.0974   0.0766   0.1831   -1566           799             -146
C15   -0.0220  0.1288   0.1225   4367            -952            -1229
H16   -0.0577  -0.4130  -0.0912  -482            247             427
H17   -0.1488  -0.4350  0.0697   18              -236            141
H18   -0.2328  -0.2097  0.0591   -100            37              104
H19   -0.0721  -0.1966  -0.2105  -470            170             335
H20   -0.3136  0.1154   -0.1900  802             -244            201
H21   -0.1111  0.2810   -0.1591  -411            -476            258
H22   -0.2039  0.2564   -0.0123  -635            363             433
H23   0.1099   0.1767   -0.1915  -260            -164            938
H24   0.3133   0.0853   -0.0787  -838            246             365
H25   0.1009   0.0524   0.2864   -113            -282            612
H26   -0.1083  0.1342   0.1746   -2467           238             1574

## CC(=O)C/N=C\C=C/c1ccc(C#N)cc1

Energy above the relaxed shape: 153.4 kJ/mol

atom  x (nm)   y (nm)   z (nm)   Fx (kJ/mol/nm)  Fy (kJ/mol/nm)  Fz (kJ/mol/nm)
C1    0.2888   -0.0356  -0.3529  -79             -1491           -2060
C2    0.2274   -0.0123  -0.2191  200             -1399           -1253
O3    0.1430   -0.0874  -0.1781  -673            -338            649
C4    0.2735   0.1056   -0.1489  1343            2330            2347
N5    0.2446   0.0995   -0.0021  1733            -106            -1699
C6    0.1275   0.1195   0.0373   -1985           149             -2088
C7    0.0053   0.1578   -0.0401  1970            2022            -2439
C8    -0.1217  0.1266   -0.0174  -881            1626            -2331
C9    -0.1628  0.0315   0.0770   -686            -1393           661
C10   -0.0890  -0.0841  0.1004   1585            -1758           1240
C11   -0.1236  -0.1765  0.2044   1745            181             -2762
C12   -0.2409  -0.1517  0.2646   -754            -2206           2525
C13   -0.2836  -0.2457  0.3659   -1917           -3001           3731
N14   -0.3226  -0.3219  0.4521   1710            3183            -3682
C15   -0.3178  -0.0455  0.2376   -4032           3897            38
C16   -0.2854  0.0494   0.1397   1254            -1947           1321
H17   0.3958   -0.0727  -0.3537  -1276           143             379
H18   0.2194   -0.1064  -0.4152  1446            1094            1244
H19   0.2944   0.0572   -0.4078  -37             445             -167
H20   0.2245   0.1950   -0.1942  385             -482            34
H21   0.3869   0.1193   -0.1578  -1580           -233            -124
H22   0.1106   0.1007   0.1359   -426            -260            2816
H23   0.0277   0.2281   -0.1314  -511            -1246           1756
H24   -0.2055  0.1727   -0.0823  1540            -612            1056
H25   0.0050   -0.1074  0.0471   -731            485             12
H26   -0.0722  -0.2727  0.2249   -61             1050            -304
H27   -0.4145  -0.0209  0.2958   1653            -919            -820
H28   -0.3385  0.1380   0.1215   -933            785             -79

## ClC1=CCC[C@@H]1Oc1ccccc1

Energy above the relaxed shape: 1054.5 kJ/mol

atom  x (nm)   y (nm)   z (nm)   Fx (kJ/mol/nm)  Fy (kJ/mol/nm)  Fz (kJ/mol/nm)
Cl1   0.0861   -0.1173  -0.3650  -128            -658            15
C2    0.0981   0.0049   -0.2469  3192            -873            -7723
C3    0.1757   0.1094   -0.2639  4851            -4076           -8358
C4    0.1734   0.1876   -0.1627  1326            11175           11405
C5    0.0297   0.1631   -0.0814  6816            -639            668
C6    0.0203   0.0196   -0.1448  -9964           504             10633
O7    0.0641   -0.0685  -0.0373  -1254           -1449           -598
C8    -0.0373  -0.0942  0.0498   834             -787            2979
C9    -0.1343  -0.0058  0.0895   619             -5021           4155
C10   -0.2129  -0.0435  0.2161   6030            1262            -6316
C11   -0.2082  -0.1499  0.2804   6385            -7946           5884
C12   -0.0661  -0.2217  0.2554   -5183           -3188           7258
C13   -0.0048  -0.2158  0.1470   5953            4141            -8361
H14   0.2644   0.1115   -0.3424  -2138           -47             1326
H15   0.2774   0.1805   -0.0710  -2650           -350            -2625
H16   0.1840   0.3210   -0.1625  -199            -3670           -948
H17   0.0727   0.1962   0.0343   -2223           -1663           -3005
H18   -0.0355  0.2259   -0.1282  -1918           1825            -611
H19   -0.1087  0.0063   -0.1444  3432            -340            -1062
H20   -0.1864  0.0612   0.0410   -1520           3669            -2662
H21   -0.2965  -0.0086  0.2220   -8741           5540            621
H22   -0.2429  -0.1879  0.3870   -306            1233            -2639
H23   -0.0382  -0.3041  0.3354   -414            1753            -1516
H24   0.1080   -0.2416  0.1096   -2796           -398            1480

## N#Cc1cccc(COc2ccccc2)c1

Energy above the relaxed shape: 263.2 kJ/mol

atom  x (nm)   y (nm)   z (nm)   Fx (kJ/mol/nm)  Fy (kJ/mol/nm)  Fz (kJ/mol/nm)
N1    -0.2507  -0.0016  0.5041   1688            385             -1286
C2    -0.1655  0.0188   0.4249   -3244           -571            2353
C3    -0.0757  0.0407   0.3229   4404            -657            -689
C4    0.0627   0.0035   0.3377   -2420           -138            2977
C5    0.1493   0.0306   0.2346   4261            -3134           3949
C6    0.1130   0.0754   0.1174   -63             1754            -3928
C7    -0.0238  0.1153   0.0978   6435            -989            -806
C8    -0.0463  0.1813   -0.0286  -3281           -112            -1688
O9    0.0334   0.1497   -0.1405  24              -431            325
C10   0.0145   0.0265   -0.1952  1512            -1360           -568
C11   -0.0655  -0.0761  -0.1477  -601            763             907
C12   -0.0709  -0.2012  -0.2058  3209            899             -4323
C13   0.0131   -0.2243  -0.3262  -1528           3146            4709
C14   0.1031   -0.1187  -0.3586  -451            -8647           -4587
C15   0.1055   -0.0087  -0.3004  -86             9207            3521
C16   -0.1024  0.0971   0.2009   -6985           1496            -27
H17   0.0895   -0.0405  0.4419   -31             734             -2149
H18   0.2577   -0.0064  0.2594   -1866           972             -881
H19   0.1936   0.0881   0.0368   -1551           -118            1072
H20   -0.1521  0.1526   -0.0519  386             741             -296
H21   -0.0391  0.2871   -0.0209  -13             806             191
H22   -0.1256  -0.0628  -0.0602  -261            259             346
H23   -0.1343  -0.2756  -0.1731  -1116           -1291           763
H24   0.0115   -0.3210  -0.3573  330             -2221           -1562
H25   0.1705   -0.1392  -0.4419  -58             156             188
H26   0.1700   0.0751   -0.3389  -512            -928            632
H27   -0.2124  0.1324   0.1772   1819            -721            860

## CN(C)[C@@H](Cc1ccco1)N=O

Energy above the relaxed shape: 416.7 kJ/mol

atom  x (nm)   y (nm)   z (nm)   Fx (kJ/mol/nm)  Fy (kJ/mol/nm)  Fz (kJ/mol/nm)
C1    0.0832   0.2416   -0.1377  3489            -8118           11451
N2    -0.0314  0.1972   -0.0594  -10             -3180           -792
C3    -0.0957  0.2914   0.0203   1273            -6160           8157
C4    -0.0187  0.0680   0.0107   -2230           -457            -649
C5    0.0249   -0.0509  -0.0785  5589            1936            4410
C6    0.0149   -0.1837  -0.0264  -4036           235             145
C7    0.0906   -0.2736  0.0284   5571            425             713
C8    0.0183   -0.3784  0.0720   -3005           -3453           1255
C9    -0.1147  -0.3562  0.0444   2099            2117            -469
O10   -0.1133  -0.2318  -0.0112  -1754           898             -1306
N11   0.0778   0.0770   0.1281   -201            306             -2470
O12   0.0188   0.0554   0.2273   -649            -442            2890
H13   0.0655   0.3182   -0.1784  -2302           10199           -6090
H14   0.1671   0.2659   -0.0435  -1404           -114            -2691
H15   0.1264   0.1628   -0.1862  720             -1531           -1726
H16   -0.1862  0.2530   0.0827   1203            33              -1592
H17   -0.1230  0.3635   -0.0270  -3226           8081            -5616
H18   -0.0393  0.3345   0.1074   506             -321            -550
H19   -0.1290  0.0405   0.0445   2256            693             27
H20   -0.0110  -0.0320  -0.1654  -2712           570             -5536
H21   0.1387   -0.0333  -0.0923  -1391           -378            102
H22   0.1980   -0.2597  0.0447   -449            -246            -227
H23   0.0476   -0.4665  0.1225   706             -555            273
H24   -0.2129  -0.3968  0.0510   -43             -538            293